A relaxed molecule, calculated positions (Å). Atoms in the order of the SMILES, hydrogens last

**C=CC[C@H](C#N)S(C)(=O)=O**

atom	x (Å)	y (Å)	z (Å)
C1	-0.885	1.606	2.820
C2	-0.259	0.573	2.263
C3	0.492	0.661	0.970
C4	-0.151	-0.229	-0.106
C5	-0.125	-1.643	0.251
N6	-0.104	-2.767	0.522
S7	0.729	0.040	-1.666
C8	-0.014	-1.112	-2.774
O9	2.095	-0.330	-1.466
O10	0.385	1.367	-2.079
H11	-1.414	1.501	3.756
H12	-0.877	2.585	2.358
H13	-0.278	-0.396	2.749
H14	0.493	1.685	0.599
H15	1.527	0.343	1.096
H16	-1.183	0.078	-0.287
H17	-1.078	-0.904	-2.845
H18	0.179	-2.122	-2.426
H19	0.469	-0.938	-3.733

Double bonds: C1=C2, S7=O9, S7=O10
Triple bond: C5#N6

Angles: C1–C2–C3 123°, C2–C3–C4 111°, C3–C4–C5 112°, C3–C4–S7 108°, C5–C4–S7 110°, C4–C5–N6 179°, C4–S7–C8 104°, C4–S7–O9 108°, C4–S7–O10 106°, C8–S7–O9 109°, C8–S7–O10 109°, O9–S7–O10 121°

C4 [C@H]: H16, C5, S7 anticlockwise seen from C3